Geometry and vibrations (computed, gas phase, Å, at the energy minimum):

C=C/C=N/C(=O)CP(C)C, C7H12NOP:

Frequencies (harmonic, cm-1): 35, 51, 64, 148, 159, 167, 187, 204, 214, 244, 256, 317, 361, 386, 521, 564, 645, 684, 715, 728, 786, 815, 844, 888, 928, 942, 963, 964, 975, 1007, 1033, 1117, 1198, 1216, 1269, 1307, 1323, 1337, 1360, 1450, 1459, 1462, 1467, 1478, 1479, 1646, 1685, 1739, 3031, 3033, 3061, 3071, 3118, 3123, 3128, 3134, 3136, 3152, 3193, 3250
Zero-point energy: 111.8 kcal/mol
Entropy at 298.15 K (vibrations below 60 cm^-1 counted as 60): 461.0 J/(mol K)
Rotational constants (GHz): 2.673, 0.508, 0.472

22
C=C/C=N/C(=O)CP(C)C
H 2.353 0.275 1.087
H -2.530 -4.254 2.212
C -1.502 -2.537 1.530
C -0.157 1.814 0.217
C -2.534 -3.387 1.568
C -0.643 0.504 -0.310
H 1.970 -0.241 -0.563
C 1.506 2.170 -2.056
N -0.529 -0.559 0.625
H 2.518 2.226 -2.456
H 3.468 0.650 -0.231
P 1.618 2.185 -0.227
C -1.510 -1.378 0.655
O -1.017 0.328 -1.450
H -2.388 -1.229 0.020
H 0.960 3.049 -2.397
H -0.750 2.620 -0.214
C 2.416 0.553 0.037
H 1.012 1.277 -2.438
H -0.623 -2.677 2.144
H -0.232 1.842 1.302
H -3.405 -3.230 0.947

COC[C@H]1CC[C@@H]1Cc1ccccc1, C13H18O:

Frequencies (harmonic, cm-1): 28, 39, 51, 79, 100, 136, 186, 192, 239, 274, 340, 344, 359, 381, 411, 492, 572, 607, 628, 662, 711, 750, 780, 809, 830, 858, 898, 908, 924, 943, 956, 972, 986, 1003, 1018, 1049, 1060, 1080, 1093, 1121, 1136, 1144, 1169, 1172, 1189, 1192, 1198, 1226, 1229, 1238, 1250, 1264, 1267, 1279, 1305, 1327, 1337, 1359, 1379, 1409, 1420, 1480, 1485, 1488, 1493, 1499, 1508, 1511, 1524, 1532, 1631, 1652, 2965, 2990, 3009, 3024, 3033, 3044, 3050, 3061, 3070, 3078, 3113, 3133, 3133, 3168, 3169, 3184, 3193, 3206
Zero-point energy: 177.0 kcal/mol
Entropy at 298.15 K (vibrations below 60 cm^-1 counted as 60): 486.3 J/(mol K)
Rotational constants (GHz): 0.954, 0.528, 0.408

32
COC[C@H]1CC[C@@H]1Cc1ccccc1
H 2.059 2.689 -0.146
C -0.547 -2.196 1.014
H 3.361 1.857 0.738
C 0.376 1.126 1.181
H -2.665 -3.436 -1.326
H -2.574 0.452 0.468
H -0.548 0.159 -3.078
C -1.058 -0.906 1.147
C 1.394 2.077 1.847
C 1.519 0.621 0.271
H 0.325 -0.395 2.691
H -0.321 1.702 0.569
O 0.533 1.346 -1.773
C -2.166 -0.547 0.378
H 2.013 -0.233 0.744
H -0.389 1.883 -3.489
H -1.111 0.622 2.652
C -2.743 -1.450 -0.507
H -0.708 -4.100 0.037
C 1.213 0.269 -1.163
H 2.143 0.060 -1.710
C -0.377 0.110 2.023
H 1.058 3.075 2.119
C -2.218 -2.733 -0.638
H 1.852 1.603 2.717
H 0.990 0.785 -3.715
H -3.601 -1.154 -1.094
C 0.129 1.019 -3.081
C -1.120 -3.105 0.128
C 2.284 1.924 0.594
H 0.589 -0.632 -1.204
H 0.311 -2.490 1.605

CSCC(=C=O)C1CCC1, C8H12OS:

Frequencies (harmonic, cm-1): 33, 43, 75, 98, 124, 156, 164, 200, 277, 326, 393, 476, 536, 556, 672, 708, 729, 763, 794, 853, 895, 922, 939, 963, 976, 996, 1024, 1052, 1130, 1185, 1200, 1219, 1251, 1260, 1267, 1269, 1279, 1298, 1354, 1366, 1415, 1462, 1474, 1483, 1491, 1492, 1517, 2167, 3040, 3043, 3045, 3054, 3060, 3073, 3102, 3118, 3121, 3126, 3138, 3148
Zero-point energy: 114.9 kcal/mol
Entropy at 298.15 K (vibrations below 60 cm^-1 counted as 60): 447.1 J/(mol K)
Rotational constants (GHz): 1.524, 0.753, 0.583

22
CSCC(=C=O)C1CCC1
H -0.111 2.632 2.804
H 0.264 -2.392 -3.117
H -1.298 0.281 0.218
C 1.622 0.272 -0.976
H 0.517 -2.159 0.784
H -1.671 2.108 2.142
H 0.946 2.335 0.566
S -0.943 -2.431 -1.031
H -0.492 -0.819 -2.760
C 0.683 -0.305 -0.259
C -0.203 0.486 2.082
C 0.570 -1.803 -0.246
C -0.592 1.981 2.078
H 0.828 0.347 2.406
H -1.484 -2.180 -3.313
C -0.108 2.056 0.613
H -0.671 2.666 -0.090
O 2.461 0.783 -1.607
H -0.850 -0.213 2.607
C -0.620 -1.898 -2.718
H 1.433 -2.273 -0.715
C -0.281 0.525 0.533

C=CC[P@H]C(=O)O, C4H7O2P:

Frequencies (harmonic, cm-1): 55, 70, 110, 167, 273, 342, 401, 443, 516, 607, 657, 699, 714, 766, 859, 929, 932, 973, 1025, 1099, 1143, 1240, 1251, 1322, 1332, 1438, 1468, 1686, 1767, 2435, 3049, 3102, 3144, 3168, 3239, 3740
Zero-point energy: 66.0 kcal/mol
Entropy at 298.15 K (vibrations below 60 cm^-1 counted as 60): 379.5 J/(mol K)
Rotational constants (GHz): 3.675, 1.312, 1.178

14
C=CC[P@H]C(=O)O
C 1.238 0.212 -0.022
O -1.140 -1.457 1.524
C 0.161 1.077 0.542
H 2.956 -0.012 -1.218
C 2.207 0.657 -0.821
H 0.092 0.966 1.625
C -1.645 -1.042 0.513
O -2.435 -1.799 -0.275
H -2.496 -2.666 0.150
H 2.277 1.702 -1.096
H 0.353 2.129 0.328
H 1.195 -0.837 0.243
H -1.225 0.365 -1.412
P -1.538 0.705 -0.081

CC(=O)[C@H]1CCC[C@H](CN)C1, C9H17NO:

Frequencies (harmonic, cm-1): 57, 72, 102, 142, 164, 209, 220, 247, 299, 333, 348, 406, 442, 451, 489, 531, 580, 684, 745, 808, 841, 862, 877, 895, 932, 953, 991, 993, 1007, 1048, 1064, 1087, 1092, 1122, 1146, 1166, 1177, 1198, 1238, 1261, 1291, 1314, 1320, 1341, 1346, 1367, 1384, 1390, 1392, 1406, 1410, 1426, 1472, 1481, 1485, 1491, 1504, 1512, 1515, 1659, 1762, 2970, 2984, 3003, 3004, 3022, 3030, 3042, 3044, 3057, 3064, 3091, 3099, 3107, 3113, 3160, 3503, 3590
Zero-point energy: 159.3 kcal/mol
Entropy at 298.15 K (vibrations below 60 cm^-1 counted as 60): 441.2 J/(mol K)
Rotational constants (GHz): 1.411, 0.900, 0.651

28
CC(=O)[C@H]1CCC[C@H](CN)C1
H -1.394 -1.095 0.165
O 0.222 0.884 -2.777
H -0.226 1.187 2.902
C -0.316 -0.946 0.191
C 0.291 -0.936 -1.217
H 1.930 -0.353 1.638
C 1.801 -0.727 -1.152
C -0.400 0.080 -2.116
H -2.555 0.288 3.068
H -0.365 1.191 0.379
H 0.079 -1.907 -1.682
H -2.265 -0.996 -2.233
C 2.180 0.503 -0.330
H 2.205 -0.639 -2.160
N -2.102 0.437 2.176
H 3.266 0.559 -0.235
C 1.534 0.485 1.052
H 0.109 -1.792 0.741
C -1.908 0.032 -2.167
H 2.245 -1.616 -0.695
H -2.258 0.610 -3.016
H 1.785 1.399 1.595
H -2.317 0.454 -1.249
H -2.368 1.365 1.872
H -0.407 -0.563 2.848
C -0.647 0.361 2.317
C 0.020 0.334 0.950
H 1.861 1.399 -0.864